## Computed electron affinities of radicals (gas phase, 298.15 K, ±0.4 kcal/mol)

radical: anion; electron affinity (kcal/mol)
[O]C(=O)COCS: O=C([O-])COCS; 89.5
O=C(O)[CH]OCS: O=C(O)[CH-]OCS; 41.2
O=C(O)COC[S]: O=C(O)COC[S-]; 70.4